## Computed geometry (isolated molecules, Å, at the energy minimum)

### FC(F)[C@@H](COc1nnns1)C(F)(F)F, C5H4F5N3OS

19
FC(F)[C@@H](COc1nnns1)C(F)(F)F C5H4F5N3OS
S -3.51 -0.45 -0.72
F 0.79 1.60 2.02
H 0.17 1.61 -0.31
C 1.37 -0.03 0.43
N -3.16 1.35 -2.36
N -4.09 0.60 -1.93
F 2.27 0.16 2.60
O -0.93 -0.14 -0.17
C 1.16 0.33 1.89
F 1.70 -1.78 -1.08
C 0.30 0.54 -0.48
F 0.20 -0.42 2.46
N -1.94 1.19 -1.80
H 0.55 0.37 -1.52
F 2.60 -1.98 0.89
H 0.64 -2.09 0.58
H 2.32 0.42 0.14
C -1.97 0.25 -0.89
C 1.51 -1.53 0.24

Rotational constants (GHz): 0.990, 0.286, 0.259

### COc1ccc(BCSC)cc1, C9H13BOS

25
COc1ccc(BCSC)cc1 C9H13BOS
H 0.85 -1.38 2.01
B 1.43 0.88 0.61
C 2.95 4.44 -1.02
C -1.68 -0.86 -0.85
C 0.14 -1.23 1.20
C -1.79 -1.98 -0.01
C 1.63 2.15 -0.29
H 2.02 4.99 -0.93
H -3.84 -4.47 0.18
C -0.66 0.04 -0.66
C -2.97 -3.95 0.55
H -0.95 -3.02 1.68
H 1.74 1.84 -1.34
H -2.41 -0.74 -1.64
H 3.05 4.04 -2.02
H 2.19 0.66 1.51
H -0.59 0.90 -1.32
C 0.28 -0.11 0.38
H 3.78 5.13 -0.83
O -2.82 -2.81 -0.28
H 0.72 2.77 -0.26
H -3.14 -3.66 1.59
C -0.88 -2.16 1.03
S 3.05 3.13 0.21
H -2.10 -4.60 0.49

Rotational constants (GHz): 3.568, 0.252, 0.237

### N[C@@H](Cc1cccs1)c1ccco1, C10H11NOS

24
N[C@@H](Cc1cccs1)c1ccco1 C10H11NOS
S 2.78 -1.14 -0.67
C 0.84 -2.75 -0.33
C -0.02 0.57 0.45
C -2.24 1.94 0.56
C 2.02 -3.52 -0.17
H -2.85 1.31 1.19
O -0.50 2.70 -0.61
H 0.36 0.29 -1.65
H 4.18 -3.09 -0.26
N -0.52 -0.22 1.57
H 0.98 1.00 0.64
C -2.60 3.19 -0.05
H -1.30 4.45 -1.35
H 0.07 -1.03 1.70
H -0.49 0.32 2.42
H -0.89 -0.76 -0.98
H -0.16 -3.15 -0.25
C -1.51 3.59 -0.74
H -3.54 3.70 0.01
C 1.08 -1.43 -0.61
C 3.15 -2.77 -0.32
C -0.96 1.70 0.19
H 2.03 -4.58 0.05
C 0.09 -0.33 -0.79

Rotational constants (GHz): 2.155, 0.334, 0.308

### CCO[C@@H]1CCCCC[C@H]1F, C9H17FO

28
CCO[C@@H]1CCCCC[C@H]1F C9H17FO
H -2.05 0.77 0.81
C 2.73 -1.78 2.15
H 1.10 0.22 -1.05
H -3.04 0.58 -1.31
H 2.77 -2.53 1.36
C -1.39 -0.10 0.75
C -1.76 -0.92 -0.49
F 1.60 1.90 -0.09
C -2.23 -0.06 -1.66
H 0.15 1.13 1.60
H -0.42 0.16 -2.80
H 2.12 -2.17 2.96
H -1.55 -0.68 1.65
C 0.06 0.36 0.82
H 0.19 2.44 -1.93
H 2.74 -0.10 0.80
H -2.57 -1.60 -0.22
O 0.82 -0.78 1.19
H -1.09 2.31 -0.73
C 2.14 -0.49 1.62
H -0.92 -1.55 -0.78
H -2.66 -0.71 -2.43
H -1.61 1.41 -3.07
C -0.40 1.73 -1.34
C -1.15 0.80 -2.29
C 0.60 0.99 -0.46
H 3.74 -1.60 2.52
H 2.11 0.28 2.40

Rotational constants (GHz): 1.686, 0.725, 0.571

### Fc1ccc2cc(F)oc2c1, C8H4F2O

15
Fc1ccc2cc(F)oc2c1 C8H4F2O
C -1.33 -0.13 1.55
O 1.74 -0.30 -1.15
H -0.57 1.65 -2.47
F -0.19 -1.55 3.03
F 2.00 0.64 -3.15
C 1.22 0.49 -2.11
H -2.26 1.15 0.10
C 0.89 -1.02 1.02
C 0.79 -0.32 -0.17
C 0.01 1.00 -1.84
H -2.14 -0.09 2.26
C -0.21 -0.90 1.85
H 1.74 -1.63 1.28
C -1.39 0.56 0.34
C -0.31 0.46 -0.54

Rotational constants (GHz): 3.330, 0.693, 0.574

### CO[C@@H]1OCC[C@@H]1/C=N/O, C6H11NO3

21
CO[C@@H]1OCC[C@@H]1/C=N/O C6H11NO3
O 1.42 0.80 1.06
H 1.70 -0.60 2.52
O 0.64 0.67 -1.13
H 0.99 2.67 -1.55
N -2.88 -0.61 0.05
H 1.64 1.47 -2.69
C 0.44 -1.36 0.91
C -0.60 -0.26 0.66
O -3.72 -1.00 -1.00
H 2.58 -0.92 1.02
H 0.09 -2.11 1.61
C -1.66 -0.63 -0.32
H 0.68 -1.85 -0.04
H -1.38 -0.93 -1.33
H -4.59 -0.94 -0.61
C 1.48 1.69 -1.64
H 2.43 1.71 -1.11
C 0.30 0.88 0.22
H -1.08 0.03 1.60
H -0.12 1.88 0.35
C 1.64 -0.57 1.43

Rotational constants (GHz): 2.149, 0.838, 0.664